Proton affinities of O=C(O)COP(=O)(O)OP(=O)(O)O (computed, isolated molecules, 298.15 K, machine-learned potential, ±0.6 kcal/mol)

{"ion_formed": "O=C(O)COP(=O)(O)OP(O)(O)=[OH+]", "atom": "O", "proton_affinity_kcal_per_mol": 210.7}
{"ion_formed": "O=C(O)COP(O)(=[OH+])OP(=O)(O)O", "atom": "O", "proton_affinity_kcal_per_mol": 208.2}